Computed enthalpies of isomers (gas phase, 298.15 K):

**C10H13ClN4O4S (±0.013 eV)**

isomer: enthalpy above the lowest of these (eV)
NS(=O)(=O)[C@H](c1ccnc(Cl)n1)[C@@H](C=O)[C@@H]1CNCO1: 0.004
NS(=O)(=O)[C@H](c1ccnc(Cl)n1)[C@H](C=O)[C@@H]1CNCO1: 0.000
NS(=O)(=O)[C@H](c1ccnc(Cl)n1)[C@H](C=O)[C@H]1CNCO1: 0.045
NS(=O)(=O)[C@H](c1ccnc(Cl)n1)[C@@H](C=O)[C@H]1CNCO1: 0.074

**C10H9NO3 (±0.03 eV)**

NC(=O)CC(=C=O)Oc1ccccc1: 0.521
O=[N+]([O-])c1ccc(CC#CCO)cc1: 3.984
NC(=O)C(=C=O)COc1ccccc1: 0.000
CC(=C=O)Cc1ccc([N+](=O)[O-])cc1: 2.870
O=C=C(Cc1ccccc1)C[N+](=O)[O-]: 2.913

**C4H7BrOS (±0.007 eV)**

S[C@H]1CO[C@H](Br)C1: 0.005
S[C@H]1CO[C@@H](Br)C1: 0.000

**C10H12BrClN2O8S (±0.014 eV)**

CS(=O)(=O)/C(=N/O)[C@]12C[C@@](Cl)(Br)[C@@H](C(=O)O)[C@@]1(C(=O)O)[N@@]2CO: 0.000
CS(=O)(=O)/C(=N/O)[C@]12C[C@@](Cl)(Br)[C@H](C(=O)O)[C@@]1(C(=O)O)[N@@]2CO: 0.136